# Heats of reaction (computed, gas phase, 298.15 K, ±3 kJ/mol)

reaction	type	reaction enthalpy (kJ/mol)	Gibbs energy of reaction (kJ/mol)
CC(=O)OC(Cl)NC(=O)OCCl + Cl (hydrogen chloride) ⇌ CC(=O)OCNC(=O)OCCl + ClCl (chlorine)	reverse of the chlorination of a saturated carbon	112.2	107.6
CC(=O)OCN + O=C(O)OCCl ⇌ CC(=O)OCNC(=O)OCCl + O (water)	reverse of the hydrolysis of the C(=O)-N bond	-27.6	-20.2
CC(=O)OCNC(=O)O + CC(=O)OCO ⇌ CC(=O)OCNC(=O)OCOC(C)=O + O (water)	reverse of the hydrolysis of the C(=O)-O bond	10.2	17.1
CC(=O)OCN + CC(=O)OCOC(=O)O ⇌ CC(=O)OCNC(=O)OCOC(C)=O + O (water)	reverse of the hydrolysis of the C(=O)-N bond	-31.4	-21.0